Computed geometry (gas phase, Å, at the energy minimum)

**OCc1nc2ccccc2[nH]1, C8H8N2O**

19
OCc1nc2ccccc2[nH]1
O 3.35 0.91 1.32
C 2.69 -0.34 1.38
C 1.38 -0.31 0.67
N 0.82 -1.32 0.06
C -0.41 -0.82 -0.38
C -1.42 -1.46 -1.09
C -2.55 -0.72 -1.42
C -2.67 0.62 -1.04
C -1.67 1.28 -0.33
C -0.55 0.52 -0.01
N 0.61 0.82 0.67
H 3.68 1.04 0.43
H 2.54 -0.55 2.44
H 3.29 -1.15 0.96
H -1.32 -2.50 -1.38
H -3.35 -1.19 -1.97
H -3.57 1.17 -1.31
H -1.77 2.31 -0.05
H 0.90 1.71 1.05

Rotational constants (GHz): 3.414, 0.702, 0.592

**Oc1ccc2nc(Cl)[nH]c2c1, C7H5ClN2O**

16
Oc1ccc2nc(Cl)[nH]c2c1
O 2.56 0.23 1.79
C 1.36 0.23 1.14
C 0.24 0.88 1.69
C -0.98 0.88 1.04
C -1.07 0.22 -0.18
N -2.16 0.07 -1.04
C -1.69 -0.62 -2.02
Cl -2.56 -1.12 -3.39
N -0.37 -0.96 -1.91
C 0.06 -0.42 -0.71
C 1.30 -0.43 -0.07
H 2.48 0.71 2.61
H 0.34 1.38 2.64
H -1.84 1.38 1.46
H 0.16 -1.49 -2.57
H 2.17 -0.93 -0.47

Rotational constants (GHz): 3.445, 0.511, 0.445

**Oc1ccc2nc(O)[nH]c2c1, C7H6N2O2**

17
Oc1ccc2nc(O)[nH]c2c1
O 2.49 2.05 -1.00
C 1.40 1.39 -0.51
C 0.41 2.05 0.24
C -0.69 1.38 0.74
C -0.80 0.02 0.48
N -1.79 -0.90 0.86
C -1.38 -2.01 0.35
O -2.00 -3.20 0.43
N -0.21 -1.95 -0.34
C 0.20 -0.62 -0.27
C 1.31 0.03 -0.78
H 2.44 2.97 -0.74
H 0.52 3.12 0.43
H -1.45 1.89 1.32
H -2.80 -3.05 0.94
H 0.25 -2.71 -0.80
H 2.08 -0.46 -1.36

Rotational constants (GHz): 3.487, 0.718, 0.596

**Oc1ccc2nc[nH]c2c1, C7H6N2O**

16
Oc1ccc2nc[nH]c2c1
O 0.89 2.65 1.33
C 0.55 1.40 0.90
C 0.74 0.27 1.71
C 0.39 -0.99 1.28
C -0.14 -1.12 -0.00
N -0.57 -2.26 -0.68
C -0.98 -1.81 -1.83
N -0.86 -0.45 -1.97
C -0.32 0.02 -0.80
C 0.02 1.30 -0.38
H 1.23 2.59 2.23
H 1.16 0.41 2.70
H 0.54 -1.86 1.90
H -1.39 -2.42 -2.62
H -1.12 0.09 -2.78
H -0.12 2.19 -0.98

Rotational constants (GHz): 3.589, 1.070, 0.824

**Oc1nc2ccc(C(F)(F)F)cc2[nH]1, C8H5F3N2O**

19
Oc1nc2ccc(C(F)(F)F)cc2[nH]1
O 1.48 -3.69 -1.30
C 0.85 -2.57 -0.96
N -0.40 -2.28 -1.18
C -0.55 -1.01 -0.64
C -1.67 -0.20 -0.59
C -1.55 1.04 0.02
C -0.33 1.46 0.56
C -0.25 2.79 1.26
F -0.57 2.70 2.56
F -1.09 3.68 0.72
F 0.98 3.32 1.20
C 0.81 0.66 0.53
C 0.66 -0.57 -0.08
N 1.55 -1.61 -0.31
H 0.83 -4.25 -1.74
H -2.61 -0.52 -1.01
H -2.40 1.71 0.07
H 1.74 1.00 0.95
H 2.52 -1.66 -0.06

Rotational constants (GHz): 2.050, 0.352, 0.317

**Oc1nc2ccc(S)cc2[nH]1, C7H6N2OS**

17
Oc1nc2ccc(S)cc2[nH]1
O 0.54 -1.37 3.54
C 0.42 -0.99 2.26
N 0.85 -1.63 1.22
C 0.48 -0.81 0.16
C 0.68 -0.98 -1.21
C 0.22 0.00 -2.07
C -0.47 1.13 -1.58
S -1.01 2.41 -2.68
C -0.68 1.31 -0.22
C -0.19 0.33 0.62
N -0.22 0.18 2.00
H 1.01 -2.22 3.53
H 1.19 -1.86 -1.59
H 0.38 -0.09 -3.13
H -1.38 1.61 -3.68
H -1.23 2.17 0.15
H -0.60 0.80 2.69

Rotational constants (GHz): 3.232, 0.523, 0.450